# Bonds broken and formed, calculated (gas phase, 298.15 K, bond dissociation enthalpies in kJ/mol, from a machine-learned potential, ±2 kJ/mol)

N#CCC(O)C[N+](=O)[O-] + S -> N#CCC(O)CS + O=[NH+][O-]; broken C-N in N#CCC(O)C[N+](=O)[O-] 258.6, S-H in S 380.5; formed C-S in N#CCC(O)CS 322.1, N-H in O=[NH+][O-] 294.5; ΔH 639.1 - 616.6 = 22.5 kJ/mol